Calculated bond dissociation enthalpies (gas phase, 298.15 K, ±0.5 kcal/mol):

CCNC(=O)NCC#N:

| bond | radicals formed | bond dissociation enthalpy (kcal/mol) |
| --- | --- | --- |
| C-C | methyl radical ([CH3]) + [CH2]NC(=O)NCC#N | 84.2 |
| C-N | ethyl radical ([CH2]C) + N#CCNC([NH])=O | 91.9 |
| C-N | CC[NH] + N#CCN[C]=O | 95.8 |
| C-N | CCN[C]=O + N#CC[NH] | 94.1 |
| C-N | CCNC([NH])=O + [CH2]C#N | 79.9 |
| C-C | [CH2]NC(=O)NCC + [C]#N | 110.6 |
| C-H | [CH2]CNC(=O)NCC#N + hydrogen atom ([H]) | 102.0 |
| C-H | C[CH]NC(=O)NCC#N + hydrogen atom ([H]) | 93.2 |
| N-H | CC[N]C(=O)NCC#N + hydrogen atom ([H]) | 103.1 |
| N-H | CCNC(=O)[N]CC#N + hydrogen atom ([H]) | 101.7 |
| C-H | CCNC(=O)N[CH]C#N + hydrogen atom ([H]) | 84.1 |

CCNC(=O)NCCO:

| bond | radicals formed | bond dissociation enthalpy (kcal/mol) |
| --- | --- | --- |
| C-C | methyl radical ([CH3]) + [CH2]NC(=O)NCCO | 83.9 |
| C-N | ethyl radical ([CH2]C) + [NH]C(=O)NCCO | 91.3 |
| C-N | CC[NH] + O=[C]NCCO | 94.9 |
| C-N | CCN[C]=O + [NH]CCO | 94.2 |
| C-N | CCNC([NH])=O + [CH2]CO | 92.7 |
| C-C | [CH2]NC(=O)NCC + [CH2]O | 82.5 |
| C-O | [CH2]CNC(=O)NCC + hydroxyl radical ([OH]) | 96.9 |
| C-H | [CH2]CNC(=O)NCCO + hydrogen atom ([H]) | 102.3 |
| C-H | C[CH]NC(=O)NCCO + hydrogen atom ([H]) | 93.8 |
| N-H | CC[N]C(=O)NCCO + hydrogen atom ([H]) | 101.6 |
| N-H | CCNC(=O)[N]CCO + hydrogen atom ([H]) | 101.6 |
| C-H | CCNC(=O)N[CH]CO + hydrogen atom ([H]) | 94.1 |
| C-H | CCNC(=O)NC[CH]O + hydrogen atom ([H]) | 93.3 |
| O-H | CCNC(=O)NCC[O] + hydrogen atom ([H]) | 106.0 |